## Bonds broken and formed (computed, isolated molecules, 298.15 K, bond dissociation enthalpies in kcal/mol, ±0.5 kcal/mol)

CC(=O)OO[N+](=O)[O-] + [H][H] → CC(=O)OO + O=[NH+][O-]: ΔH -34.6 kcal/mol
  broken: O-N in CC(=O)OO[N+](=O)[O-] 28.2, H-H in [H][H] 104.1
  formed: O-H in CC(=O)OO 96.5, N-H in O=[NH+][O-] 70.4